**Bond dissociation enthalpies of OCCC=CS (calculated, isolated molecules, 298.15 K, machine-learned potential, ±0.018 eV)**

bond: radicals formed | bond dissociation enthalpy (eV)
C-C: [CH2]O + [CH2]C=CS | 3.064
S-H: OCCC=C[S] + [H] | 3.496
C-H: OC[CH]C=CS + [H] | 3.704
C-S: [CH]=CCCO + [SH] | 3.779
C-H: O[CH]CC=CS + [H] | 4.126
C-O: [OH] + [CH2]CC=CS | 4.154
C-C: [CH2]CO + [CH]=CS | 4.444
C-H: OCCC=[C]S + [H] | 4.560
O-H: [O]CCC=CS + [H] | 4.609
C-H: OCC[C]=CS + [H] | 4.664